**Conformers (calculated, gas phase, atoms numbered as in the SMILES, hydrogens last, ±0.004 eV)**

NN[C@@H]1C[C@@H](S(=O)(=O)[C@H]2CCC[C@@H](C=O)S2)C1

conformer	shape	ΔE (eV)
1	H18-N1-N2-C3 86°; N1-N2-C3-C4 166°; C4-C5-S6-O7 33°; C5-S6-C9-C10 50°; C12-C13-C14-O15 -22°; S6 on C9 axial; C14 on C13 axial	0.000
2	H18-N1-N2-C3 155°; N1-N2-C3-C4 -75°; C4-C5-S6-O7 -62°; C5-S6-C9-C10 -64°; C12-C13-C14-O15 -5°; S6 on C9 equatorial; C14 on C13 equatorial	0.030
3	H18-N1-N2-C3 -32°; N1-N2-C3-C4 -81°; C4-C5-S6-O7 32°; C5-S6-C9-C10 -68°; C12-C13-C14-O15 -108°; S6 on C9 equatorial; C14 on C13 equatorial	0.039
4	H18-N1-N2-C3 153°; N1-N2-C3-C4 169°; C4-C5-S6-O7 48°; C5-S6-C9-C10 179°; C12-C13-C14-O15 -4°; S6 on C9 equatorial; C14 on C13 equatorial	0.077
5	H18-N1-N2-C3 -84°; N1-N2-C3-C4 61°; C4-C5-S6-O7 -179°; C5-S6-C9-C10 180°; C12-C13-C14-O15 -114°; S6 on C9 equatorial; C14 on C13 equatorial	0.101

NN[C@H]1C[C@H](S)C[C@H](C(=O)Nc2ccc3c(/C=N/O)[nH]nc3c2)C1

conformer	shape	ΔE (eV)
1	H25-N1-N2-C3 162°; N1-N2-C3-C4 172°; C4-C5-S6-H32 180°; C7-C8-C9-O10 -24°; C8-C9-N11-C12 173°; N2 on C3 axial; S6 on C5 equatorial; C9 on C8 equatorial	0.000
2	H25-N1-N2-C3 -80°; N1-N2-C3-C4 173°; C4-C5-S6-H32 61°; C7-C8-C9-O10 -19°; C8-C9-N11-C12 176°; N2 on C3 axial; S6 on C5 equatorial; C9 on C8 equatorial	0.010
3	H25-N1-N2-C3 87°; N1-N2-C3-C4 171°; C4-C5-S6-H32 -60°; C7-C8-C9-O10 179°; C8-C9-N11-C12 179°; N2 on C3 axial; S6 on C5 equatorial; C9 on C8 equatorial	0.047
4	H25-N1-N2-C3 -81°; N1-N2-C3-C4 172°; C4-C5-S6-H32 62°; C7-C8-C9-O10 -23°; C8-C9-N11-C12 176°; N2 on C3 axial; S6 on C5 equatorial; C9 on C8 equatorial	0.055
5	H25-N1-N2-C3 152°; N1-N2-C3-C4 62°; C4-C5-S6-H32 54°; C7-C8-C9-O10 -30°; C8-C9-N11-C12 174°; N2 on C3 axial; S6 on C5 equatorial; C9 on C8 equatorial	0.159

NN[C@H]1C[C@H](S)C[C@H](C(=O)Nc2ccc3c(/C=N\O)[nH]nc3c2)C1

conformer	shape	ΔE (eV)
1	H25-N1-N2-C3 153°; N1-N2-C3-C4 171°; C4-C5-S6-H32 -61°; C7-C8-C9-O10 123°; C8-C9-N11-C12 -180°; N2 on C3 axial; S6 on C5 equatorial; C9 on C8 equatorial; hydrogen bond N20-H···O19 2.08 Å	0.000
2	H25-N1-N2-C3 -90°; N1-N2-C3-C4 169°; C4-C5-S6-H32 59°; C7-C8-C9-O10 166°; C8-C9-N11-C12 -177°; N2 on C3 axial; S6 on C5 equatorial; C9 on C8 equatorial; hydrogen bond N20-H···O19 2.07 Å	0.020
3	H25-N1-N2-C3 151°; N1-N2-C3-C4 61°; C4-C5-S6-H32 55°; C7-C8-C9-O10 -59°; C8-C9-N11-C12 180°; N2 on C3 axial; S6 on C5 equatorial; C9 on C8 equatorial; hydrogen bond N20-H···O19 2.07 Å	0.047
4	H25-N1-N2-C3 -157°; N1-N2-C3-C4 65°; C4-C5-S6-H32 -59°; C7-C8-C9-O10 -111°; C8-C9-N11-C12 -174°; hydrogen bond N20-H···O19 2.08 Å	0.179
5	H25-N1-N2-C3 85°; N1-N2-C3-C4 170°; C4-C5-S6-H32 -168°; C7-C8-C9-O10 -31°; C8-C9-N11-C12 173°; hydrogen bond N20-H···O19 2.07 Å	0.214

NN[C@H]1C[C@H]([N+](=O)[O-])[C@H](C(=O)NC2CCCNCCC2)CCN1

conformer	shape	ΔE (eV)
1	H24-N1-N2-C3 -148°; N1-N2-C3-C4 180°; C4-C5-N6-O7 33°; C5-C9-C10-O11 46°; C9-C10-N12-C13 176°	0.000
2	H24-N1-N2-C3 30°; N1-N2-C3-C4 68°; C4-C5-N6-O7 34°; C5-C9-C10-O11 45°; C9-C10-N12-C13 175°	0.047
3	H24-N1-N2-C3 -34°; N1-N2-C3-C4 62°; C4-C5-N6-O7 36°; C5-C9-C10-O11 45°; C9-C10-N12-C13 175°	0.120
4	H24-N1-N2-C3 -34°; N1-N2-C3-C4 56°; C4-C5-N6-O7 -16°; C5-C9-C10-O11 -85°; C9-C10-N12-C13 -168°	0.174
5	H24-N1-N2-C3 -149°; N1-N2-C3-C4 179°; C4-C5-N6-O7 -153°; C5-C9-C10-O11 -134°; C9-C10-N12-C13 -176°	0.184

NN[C@H]1C[C@H]([N+](=O)[O-])[C@@H](C(=O)NC2CCCNCCC2)CCN1

conformer	shape	ΔE (eV)
1	H24-N1-N2-C3 152°; N1-N2-C3-C4 -68°; C4-C5-N6-O7 -83°; C5-C9-C10-O11 87°; C9-C10-N12-C13 169°	0.000
2	H24-N1-N2-C3 94°; N1-N2-C3-C4 -179°; C4-C5-N6-O7 18°; C5-C9-C10-O11 48°; C9-C10-N12-C13 176°	0.012
3	H24-N1-N2-C3 153°; N1-N2-C3-C4 -68°; C4-C5-N6-O7 -66°; C5-C9-C10-O11 170°; C9-C10-N12-C13 -176°; hydrogen bond N12-H···O8 2.14 Å	0.034
4	H24-N1-N2-C3 -92°; N1-N2-C3-C4 175°; C4-C5-N6-O7 86°; C5-C9-C10-O11 49°; C9-C10-N12-C13 175°	0.124
5	H24-N1-N2-C3 -25°; N1-N2-C3-C4 -66°; C4-C5-N6-O7 -100°; C5-C9-C10-O11 53°; C9-C10-N12-C13 5°	0.125

NN[C@H]1C[C@@H]([N+](=O)[O-])[C@@H](C(=O)NC2CCCNCCC2)CCN1

conformer	shape	ΔE (eV)
1	H24-N1-N2-C3 26°; N1-N2-C3-C4 -177°; C4-C5-N6-O7 -10°; C5-C9-C10-O11 -40°; C9-C10-N12-C13 -174°; hydrogen bond N1-H···N23 2.24 Å; hydrogen bond N2-H···O7 2.21 Å	0.000
2	H24-N1-N2-C3 -87°; N1-N2-C3-C4 -172°; C4-C5-N6-O7 119°; C5-C9-C10-O11 43°; C9-C10-N12-C13 178°; hydrogen bond N1-H···N23 2.25 Å; hydrogen bond N23-H···O11 2.09 Å	0.033
3	H24-N1-N2-C3 83°; N1-N2-C3-C4 -80°; C4-C5-N6-O7 12°; C5-C9-C10-O11 -55°; C9-C10-N12-C13 -174°; hydrogen bond N23-H···O7 2.21 Å	0.034
4	H24-N1-N2-C3 -83°; N1-N2-C3-C4 -73°; C4-C5-N6-O7 -155°; C5-C9-C10-O11 -157°; C9-C10-N12-C13 177°; hydrogen bond N12-H···O7 1.95 Å; hydrogen bond N23-H···O8 2.19 Å	0.066
5	H24-N1-N2-C3 -151°; N1-N2-C3-C4 65°; C4-C5-N6-O7 32°; C5-C9-C10-O11 158°; C9-C10-N12-C13 -177°; hydrogen bond N12-H···O7 2.00 Å	0.169